# Bonds broken and formed, calculated (gas phase, 298.15 K, bond dissociation enthalpies in kcal/mol, ±0.4 kcal/mol)

Fc1ccns1 + ClCl → Fc1cc(Cl)ns1 + Cl; broken C-H in Fc1ccns1 110.2, Cl-Cl in ClCl 57.8; formed C-Cl in Fc1cc(Cl)ns1 93.7, H-Cl in Cl 103.0; ΔH 168.0 - 196.7 = -28.7 kcal/mol

Fc1cnn[nH]1 + N → NF + c1c[nH]nn1; broken F-C in Fc1cnn[nH]1 126.8, N-H in N 107.2; formed F-N in NF 69.7, C-H in c1c[nH]nn1 121.4; ΔH 234.0 - 191.1 = 42.9 kcal/mol